Distorted molecules: calculated positions (bohr) and forces (hartree/bohr, ±0.00018); atoms in the order of the SMILES, hydrogens last

O=C(O)C[C@H]1CCN=N1:

Energy above the relaxed shape: 0.0988 hartree

atom x y z Fx Fy Fz
O1 -3.517 0.332 -3.237 0.0860 0.0219 -0.0194
C2 -1.214 0.589 -3.920 -0.1042 -0.0582 -0.0212
O3 -0.660 0.098 -6.462 0.0798 0.0308 0.0765
C4 0.945 0.855 -2.216 0.0155 0.0632 -0.0325
C5 0.326 1.164 0.395 -0.0674 -0.0157 0.1050
C6 -0.628 -1.425 1.720 0.0016 0.0659 0.0397
C7 0.629 -1.243 4.335 0.0279 -0.0330 0.0365
N8 2.684 0.678 4.330 -0.0372 0.0544 -0.1207
N9 2.333 2.129 2.024 0.0438 -0.0620 0.0912
H10 -2.166 -0.184 -7.184 -0.0756 -0.0136 -0.0353
H11 1.712 2.748 -2.710 0.0090 -0.0112 -0.0077
H12 2.368 -0.511 -2.447 0.0167 -0.0187 -0.0118
H13 -1.140 2.718 0.864 0.0131 -0.0249 -0.0206
H14 0.016 -2.943 0.796 0.0282 -0.0568 -0.0416
H15 -2.646 -1.660 1.908 -0.0047 0.0078 -0.0023
H16 1.435 -3.114 5.558 -0.0213 0.0459 -0.0454
H17 -0.676 -0.450 5.671 -0.0111 0.0042 0.0095

O=[N+]([O-])c1ccc(/C=C/[C@H]2CO2)cc1:

Energy above the relaxed shape: 0.0060 hartree

atom x y z Fx Fy Fz
O1 0.167 -0.043 -9.683 0.0001 0.0004 -0.0005
N2 -0.002 -1.929 -8.362 0.0001 -0.0004 0.0004
O3 -0.093 -4.094 -9.161 0.0000 0.0001 0.0001
C4 -0.103 -1.567 -5.617 -0.0003 -0.0005 0.0004
C5 -0.323 -3.665 -4.069 0.0001 0.0002 -0.0004
C6 -0.431 -3.293 -1.476 0.0001 0.0000 0.0003
C7 -0.312 -0.869 -0.428 -0.0001 0.0003 -0.0007
C8 -0.438 -0.604 2.323 -0.0001 -0.0004 0.0004
C9 -0.074 1.520 3.646 0.0000 0.0003 0.0000
C10 -0.225 1.591 6.418 0.0011 0.0004 -0.0006
C11 1.243 3.427 7.884 0.0266 0.0318 -0.0258
O12 -1.392 3.802 7.474 0.0025 0.0005 0.0008
C13 -0.099 1.205 -2.061 -0.0001 -0.0007 0.0002
C14 0.007 0.871 -4.652 0.0000 0.0000 -0.0002
H15 -0.410 -5.527 -4.893 0.0000 0.0001 0.0000
H16 -0.606 -4.908 -0.236 0.0000 0.0000 -0.0001
H17 -0.853 -2.328 3.355 0.0001 0.0001 -0.0001
H18 0.351 3.303 2.734 -0.0001 -0.0003 0.0001
H19 -0.767 -0.158 7.340 0.0001 0.0000 -0.0001
H20 2.590 4.865 6.792 -0.0312 -0.0339 0.0260
H21 1.771 2.976 9.807 0.0011 0.0014 -0.0004
H22 -0.040 3.101 -1.307 0.0001 0.0003 0.0001
H23 0.159 2.451 -5.929 0.0001 0.0001 -0.0001

C=CC[C@H](C=C)N/C=C/c1ccc(F)cc1:

Energy above the relaxed shape: 0.0245 hartree

atom x y z Fx Fy Fz
C1 6.199 -5.512 2.759 -0.0086 0.0658 0.0217
C2 6.544 -3.389 1.373 0.0098 -0.0327 -0.0236
C3 6.356 -0.712 2.231 0.0210 -0.0149 0.0150
C4 4.283 0.674 0.957 -0.0325 0.0169 0.0199
C5 4.128 3.358 1.891 0.0209 0.0131 -0.0641
C6 4.535 5.338 0.317 -0.0139 -0.0173 0.0277
N7 1.930 -0.551 1.617 -0.0495 -0.0134 -0.0090
C8 -0.389 0.267 0.398 0.0404 -0.0284 0.0199
C9 -2.345 -1.240 -0.167 0.0267 -0.0124 0.0115
C10 -4.657 -0.399 -1.219 -0.0447 0.0126 -0.0143
C11 -6.362 -2.136 -2.333 0.0304 -0.0029 0.0147
C12 -8.601 -1.415 -3.358 -0.0318 -0.0123 -0.0277
C13 -9.278 1.086 -3.419 0.0421 0.0201 0.0276
F14 -11.387 1.804 -4.429 -0.0395 0.0067 -0.0206
C15 -7.752 2.949 -2.332 0.0320 -0.0603 0.0126
C16 -5.463 2.128 -1.159 -0.0194 0.0070 -0.0161
H17 5.683 -5.251 4.753 0.0033 -0.0064 -0.0075
H18 6.272 -7.315 2.025 0.0041 -0.0335 -0.0154
H19 7.040 -3.711 -0.666 -0.0057 0.0073 0.0188
H20 8.098 0.302 1.801 0.0029 -0.0023 0.0020
H21 6.090 -0.721 4.293 -0.0010 0.0045 -0.0051
H22 4.490 0.679 -1.041 0.0101 0.0016 -0.0224
H23 3.793 3.704 3.784 -0.0066 0.0014 0.0378
H24 4.419 7.213 1.063 0.0015 0.0087 0.0013
H25 4.745 5.147 -1.674 0.0049 -0.0043 -0.0113
H26 2.036 -2.485 1.666 0.0022 0.0119 -0.0009
H27 -0.390 2.224 0.049 -0.0026 0.0220 -0.0050
H28 -2.166 -3.261 0.163 0.0010 0.0015 -0.0001
H29 -5.808 -4.095 -2.365 -0.0007 -0.0044 -0.0009
H30 -9.892 -2.730 -4.349 0.0114 0.0053 0.0113
H31 -8.317 4.815 -2.261 -0.0105 0.0350 -0.0002
H32 -4.309 3.521 -0.237 0.0022 0.0040 0.0025

C/N=C(/COC(C)=O)C(F)(F)F:

Energy above the relaxed shape: 0.0150 hartree

atom x y z Fx Fy Fz
C1 3.955 -0.756 -2.595 -0.0133 0.0048 0.0307
N2 1.865 -0.355 -0.657 0.0352 -0.0120 -0.0270
C3 0.690 1.699 -0.591 -0.0169 -0.0020 0.0219
C4 -1.408 1.989 1.366 -0.0246 -0.0281 -0.0306
O5 -1.624 -0.212 2.928 0.0006 0.0135 -0.0075
C6 -2.834 -2.123 1.778 0.0139 -0.0339 0.0293
C7 -2.791 -4.534 3.357 0.0433 0.0370 0.0276
O8 -3.756 -2.020 -0.252 -0.0164 0.0101 -0.0338
C9 1.110 4.009 -2.193 -0.0174 -0.0001 -0.0330
F10 3.422 4.905 -2.022 0.0097 0.0016 -0.0022
F11 -0.471 5.894 -1.610 0.0016 -0.0038 0.0041
F12 0.605 3.439 -4.685 0.0098 0.0060 0.0208
H13 4.205 0.814 -3.852 -0.0012 0.0046 -0.0091
H14 3.474 -2.468 -3.584 -0.0004 -0.0033 -0.0044
H15 5.754 -1.034 -1.601 -0.0083 -0.0017 0.0013
H16 -3.265 2.341 0.349 0.0230 -0.0010 0.0147
H17 -0.929 3.439 2.595 0.0034 0.0302 0.0223
H18 -3.536 -4.023 5.264 0.0068 -0.0110 -0.0138
H19 -0.711 -5.125 3.547 -0.0318 0.0084 -0.0002
H20 -3.819 -5.954 2.450 -0.0169 -0.0192 -0.0112

C=C[C@H](O/C=C/P(C)C)[Si](C)(C)C:

Energy above the relaxed shape: 0.2432 hartree

atom x y z Fx Fy Fz
C1 3.002 -2.760 2.951 -0.0277 0.1268 -0.0782
C2 0.588 -1.745 2.774 0.2529 0.1060 -0.1572
C3 -0.279 0.573 1.426 0.0327 0.0401 0.0555
O4 1.574 1.745 -0.114 -0.0156 -0.0649 -0.0847
C5 1.523 0.317 -2.562 0.0719 0.0429 -0.0037
C6 0.521 -1.900 -3.322 0.0210 0.0626 -0.0063
P7 1.035 -2.923 -6.474 0.0030 0.0180 -0.0265
C8 -2.188 -3.241 -7.840 -0.0265 -0.0119 0.0714
C9 1.525 -6.143 -5.766 0.1457 -0.0002 -0.0506
Si10 -0.597 3.680 3.659 -0.0485 -0.0711 -0.0090
C11 2.433 4.592 4.944 -0.0357 -0.1478 0.0467
C12 -3.111 2.231 6.102 0.0570 0.0904 -0.0075
C13 -1.993 6.228 1.690 -0.1155 -0.0775 0.1326
H14 4.391 -1.382 1.805 -0.0201 -0.0457 0.0285
H15 3.579 -4.210 4.055 0.0142 -0.0423 0.0303
H16 -0.555 -2.415 3.685 -0.2327 -0.1372 0.1774
H17 -2.061 0.312 0.529 -0.0144 -0.0025 -0.0129
H18 3.088 1.185 -3.810 -0.0333 -0.0075 0.0189
H19 -0.557 -2.795 -2.041 -0.0426 -0.0399 0.0396
H20 -2.930 -1.369 -8.032 -0.0055 0.0112 -0.0059
H21 -2.198 -4.196 -9.603 0.0012 -0.0105 -0.0136
H22 -3.586 -4.246 -6.306 0.0329 0.0184 -0.0404
H23 1.635 -7.285 -7.468 -0.0095 -0.0013 -0.0026
H24 3.745 -6.448 -4.995 -0.0626 0.0110 -0.0119
H25 0.286 -6.728 -4.547 -0.0688 -0.0433 0.0717
H26 3.713 4.855 3.622 0.0654 0.0153 -0.0601
H27 2.176 5.943 6.181 -0.0038 0.0736 0.0642
H28 2.964 2.569 6.211 -0.0081 0.0601 -0.0361
H29 -4.805 1.885 5.243 -0.0424 -0.0139 -0.0259
H30 -3.373 4.059 7.173 -0.0029 -0.0268 0.0089
H31 -2.362 0.696 7.100 0.0089 -0.0170 0.0198
H32 -2.400 7.596 3.092 -0.0043 0.0256 0.0061
H33 -0.843 6.671 0.470 0.1155 0.0555 -0.1312
H34 -3.772 5.485 0.996 -0.0018 0.0039 -0.0074

COC/C=C/c1ccc(F)cc1:

Energy above the relaxed shape: 0.2935 hartree

atom x y z Fx Fy Fz
C1 -2.850 -3.862 -5.202 -0.1029 -0.0815 0.0697
O2 -0.868 -5.421 -4.381 0.0652 0.0631 -0.0217
C3 1.305 -3.250 -3.794 0.0222 -0.1460 -0.0199
C4 1.142 -2.452 -1.198 -0.0050 0.0410 0.0121
C5 1.422 0.127 -1.032 -0.0459 -0.0534 0.0403
C6 0.669 1.191 1.323 0.0139 0.1673 -0.0696
C7 0.513 4.266 1.420 0.0466 -0.1679 -0.2099
C8 0.548 5.358 3.425 -0.0254 0.1603 0.1918
C9 0.202 4.130 5.829 0.0075 0.2258 0.0294
F10 0.020 5.557 8.218 0.0076 -0.0411 -0.0660
C11 0.313 1.857 5.548 -0.0332 -0.1583 0.2299
C12 0.164 0.527 3.587 0.0050 -0.2301 -0.0791
H13 -3.392 -2.959 -3.380 -0.0070 0.0142 -0.0200
H14 -4.491 -5.555 -5.293 0.0313 0.0481 -0.0054
H15 -3.282 -2.682 -6.809 0.0309 0.0023 -0.0148
H16 1.227 -2.140 -5.550 0.0057 0.0083 0.0221
H17 3.039 -4.688 -3.714 -0.0285 0.0326 -0.0187
H18 0.872 -3.814 0.578 0.0075 0.0322 -0.0504
H19 1.328 1.365 -2.615 0.0083 0.0016 -0.0125
H20 1.169 5.287 -0.278 -0.0153 -0.0083 0.0043
H21 0.571 7.431 3.256 0.0035 -0.0067 0.0136
H22 0.020 0.451 7.272 0.0100 0.0426 -0.0218
H23 0.148 -1.760 3.892 -0.0018 0.0538 -0.0035